Bonds broken and formed (calculated, isolated molecules, 298.15 K, bond dissociation enthalpies in kJ/mol, from a machine-learned potential, ±3 kJ/mol)

CC(=O)OCC(=O)OC(C)CC1CO1 + water (O) -> peracetic acid (CC(=O)OO) + CC(=O)OC(C)CC1CO1: ΔH 241 kJ/mol
  broken: O-C in CC(=O)OCC(=O)OC(C)CC1CO1 351, O-H in water (O) 496
  formed: O-O in peracetic acid (CC(=O)OO) 192, C-H in CC(=O)OC(C)CC1CO1 414

CC(=O)OCC(=O)OC(C)Cc1ccco1 + hydrogen ([H][H]) -> methyl acetate (COC(C)=O) + CC(Cc1ccco1)OC=O: ΔH -13 kJ/mol
  broken: C-C in CC(=O)OCC(=O)OC(C)Cc1ccco1 378, H-H in hydrogen ([H][H]) 435
  formed: C-H in methyl acetate (COC(C)=O) 416, C-H in CC(Cc1ccco1)OC=O 410